**Computed conformers (isolated molecules, atoms numbered as in the SMILES, hydrogens last, from a machine-learned potential, ±0.1 kcal/mol)**

**CC(C)(CC(=O)OCC(N)=O)c1ncnnc1C(F)F**

| conformer | shape | energy above the lowest (kcal/mol) |
| --- | --- | --- |
| 1 | C1-C2-C4-C5 -174°; C2-C4-C5-O6 104°; C4-C5-O7-C8 175°; C5-O7-C8-C9 -173°; O7-C8-C9-N10 -4° | 0.00 |
| 2 | C1-C2-C4-C5 -61°; C2-C4-C5-O6 41°; C4-C5-O7-C8 -179°; C5-O7-C8-C9 -176°; O7-C8-C9-N10 0° | 0.67 |
| 3 | C1-C2-C4-C5 175°; C2-C4-C5-O6 -83°; C4-C5-O7-C8 -177°; C5-O7-C8-C9 163°; O7-C8-C9-N10 -9° | 0.78 |
| 4 | C1-C2-C4-C5 68°; C2-C4-C5-O6 95°; C4-C5-O7-C8 175°; C5-O7-C8-C9 -67°; O7-C8-C9-N10 162° | 1.38 |
| 5 | C1-C2-C4-C5 179°; C2-C4-C5-O6 -21°; C4-C5-O7-C8 -173°; C5-O7-C8-C9 67°; O7-C8-C9-N10 -171° | 1.47 |

**CC(C)(CC(=O)Oc1nnns1)[C@@H]1CCSC[C@@H]1C#N**

| conformer | shape | energy above the lowest (kcal/mol) |
| --- | --- | --- |
| 1 | C1-C2-C4-C5 -174°; C2-C4-C5-O6 -79°; C4-C5-O7-C8 -174°; C5-O7-C8-N9 175°; C1-C2-C13-C14 51°; C2 on C13 equatorial; C19 on C18 axial | 0.00 |
| 2 | C1-C2-C4-C5 -55°; C2-C4-C5-O6 98°; C4-C5-O7-C8 174°; C5-O7-C8-N9 -174°; C1-C2-C13-C14 -66°; C2 on C13 equatorial; C19 on C18 axial | 0.08 |
| 3 | C1-C2-C4-C5 56°; C2-C4-C5-O6 83°; C4-C5-O7-C8 177°; C5-O7-C8-N9 -178°; C1-C2-C13-C14 167°; C2 on C13 equatorial; C19 on C18 axial | 0.42 |
| 4 | C1-C2-C4-C5 178°; C2-C4-C5-O6 -7°; C4-C5-O7-C8 180°; C5-O7-C8-N9 178°; C1-C2-C13-C14 44°; C2 on C13 equatorial; C19 on C18 axial | 1.02 |
| 5 | C1-C2-C4-C5 167°; C2-C4-C5-O6 113°; C4-C5-O7-C8 177°; C5-O7-C8-N9 180°; C1-C2-C13-C14 -77°; C2 on C13 equatorial; C19 on C18 axial | 2.01 |

**CC(C)(CC(=O)c1cccs1)[C@@H]1C[C@@H]2CCCCN[C@@H]2C1**

| conformer | shape | energy above the lowest (kcal/mol) |
| --- | --- | --- |
| 1 | C1-C2-C4-C5 50°; C2-C4-C5-O6 77°; C4-C5-C7-C8 -2°; C1-C2-C12-C13 -67° | 0.00 |
| 2 | C1-C2-C4-C5 58°; C2-C4-C5-O6 2°; C4-C5-C7-C8 1°; C1-C2-C12-C13 176° | 0.40 |
| 3 | C1-C2-C4-C5 -72°; C2-C4-C5-O6 32°; C4-C5-C7-C8 -174°; C1-C2-C12-C13 -70° | 0.48 |
| 4 | C1-C2-C4-C5 179°; C2-C4-C5-O6 80°; C4-C5-C7-C8 -3°; C1-C2-C12-C13 64° | 0.50 |
| 5 | C1-C2-C4-C5 61°; C2-C4-C5-O6 80°; C4-C5-C7-C8 -6°; C1-C2-C12-C13 -178° | 1.77 |